Conformers, calculated (isolated molecules, atoms numbered as in the SMILES, hydrogens last, machine-learned potential, ±0.4 kJ/mol)

**COc1cscc1OC**

| conformer | shape | relative energy (kJ/mol) |
| --- | --- | --- |
| 1 | C1-O2-C3-C4 0°; C6-C7-O8-C9 0° | 0.00 |
| 2 | C1-O2-C3-C4 -117°; C6-C7-O8-C9 0° | 8.08 |
| 3 | C1-O2-C3-C4 -179°; C6-C7-O8-C9 1° | 15.75 |

**COc1cscc1OC(C)=O**

| conformer | shape | relative energy (kJ/mol) |
| --- | --- | --- |
| 1 | C1-O2-C3-C4 2°; C6-C7-O8-C9 -112°; C7-O8-C9-C10 -173° | 0.00 |
| 2 | C1-O2-C3-C4 -2°; C6-C7-O8-C9 10°; C7-O8-C9-C10 -180° | 0.96 |
| 3 | C1-O2-C3-C4 -109°; C6-C7-O8-C9 3°; C7-O8-C9-C10 -177° | 11.41 |
| 4 | C1-O2-C3-C4 2°; C6-C7-O8-C9 110°; C7-O8-C9-C10 -6° | 14.46 |

**COc1cscc1SC**

| conformer | shape | relative energy (kJ/mol) |
| --- | --- | --- |
| 1 | C1-O2-C3-C4 -1°; C6-C7-S8-C9 -121° | 0.00 |
| 2 | C1-O2-C3-C4 102°; C6-C7-S8-C9 119° | 9.60 |
| 3 | C1-O2-C3-C4 -105°; C6-C7-S8-C9 64° | 18.36 |

**CS(=O)(=O)c1cscc1-c1ccccc1**

| conformer | shape | relative energy (kJ/mol) |
| --- | --- | --- |
| 1 | C1-S2-C5-C6 -121°; C8-C9-C10-C11 -126° | 0.00 |
| 2 | C1-S2-C5-C6 -14°; C8-C9-C10-C11 -131° | 17.39 |

**CS(=O)(=O)c1cscc1CO**

| conformer | shape | relative energy (kJ/mol) |
| --- | --- | --- |
| 1 | C1-S2-C5-C6 -94°; C8-C9-C10-O11 133°; C9-C10-O11-H19 86°; hydrogen bond O11-H···O4 2.02 Å | 0.00 |
| 2 | C1-S2-C5-C6 -101°; C8-C9-C10-O11 -103°; C9-C10-O11-H19 -69°; hydrogen bond O11-H···O3 1.99 Å | 0.68 |
| 3 | C1-S2-C5-C6 -99°; C8-C9-C10-O11 8°; C9-C10-O11-H19 -169° | 11.03 |
| 4 | C1-S2-C5-C6 17°; C8-C9-C10-O11 -101°; C9-C10-O11-H19 -71°; hydrogen bond O11-H···O3 2.00 Å | 12.49 |
| 5 | C1-S2-C5-C6 -100°; C8-C9-C10-O11 12°; C9-C10-O11-H19 70° | 13.27 |

**CS(=O)(=O)c1cscc1F**

| conformer | shape | relative energy (kJ/mol) |
| --- | --- | --- |
| 1 | C1-S2-C5-C6 -119° | 0.00 |
| 2 | C1-S2-C5-C6 0° | 18.24 |